# Bonds broken and formed, computed (gas phase, 298.15 K, bond dissociation enthalpies in kJ/mol, machine-learned potential, ±2 kJ/mol)

O=[N+]([O-])C1CNCCO1 + hydrogen peroxide, OO -> water, O + O=[N+]([O-])C1CN(O)CCO1: ΔH -136 kJ/mol
  broken: H-N in O=[N+]([O-])C1CNCCO1 403, O-O in hydrogen peroxide, OO 210
  formed: H-O in water, O 496, N-O in O=[N+]([O-])C1CN(O)CCO1 253

OCN1CCOC(O)C1 + hydrogen bromide, Br -> OCBr + OC1CNCCO1: ΔH 23 kJ/mol
  broken: C-N in OCN1CCOC(O)C1 348, Br-H in hydrogen bromide, Br 365
  formed: C-Br in OCBr 287, N-H in OC1CNCCO1 403